Computed geometry and vibrations (gas phase, Å, at the energy minimum):

C[C@H]1CCC[C@](Br)(C#N)[C@H]1F, C8H11BrFN:

22
C[C@H]1CCC[C@](Br)(C#N)[C@H]1F C8H11BrFN
C 2.0983 0.0734 -1.3917
H -1.7073 1.4329 -0.1823
H 0.8924 1.3687 -0.1840
C -1.6706 -0.5142 0.7380
C -1.6692 0.3865 -0.4949
F 0.8195 -1.8810 0.2763
H -0.4485 -0.8699 -1.7499
Br -0.3705 -1.5325 3.0734
H -0.4222 0.8265 -2.2021
H 2.1135 0.7339 -2.2575
C -0.4300 0.1465 -1.3497
H -2.5736 0.1943 -1.0716
H 3.0090 0.2459 -0.8186
H -1.6990 -1.5629 0.4432
C -0.3237 1.0433 2.0984
C 0.8520 -0.5574 0.6813
H 2.1083 -0.9556 -1.7475
H 1.7539 -0.4214 1.2794
C -0.3903 -0.3090 1.5466
H -2.5297 -0.3182 1.3770
C 0.8580 0.3383 -0.5507
N -0.2704 2.1317 2.4868

Harmonic vibrations (cm^-1): 104, 106, 132, 148, 189, 219, 233, 254, 278, 321, 331, 412, 439, 476, 514, 571, 624, 720, 801, 857, 889, 900, 962, 974, 1006, 1020, 1037, 1072, 1123, 1156, 1176, 1194, 1225, 1254, 1301, 1322, 1342, 1361, 1376, 1388, 1403, 1408, 1420, 1488, 1495, 1504, 1506, 1513, 2284, 3034, 3040, 3042, 3044, 3069, 3079, 3090, 3098, 3118, 3126, 3128
Zero-point energy: 471 kJ/mol
Entropy at 298.15 K (vibrations below 60 cm^-1 counted as 60): 432.5 J/(mol K)
Rotational constants (GHz): 1.231, 0.595, 0.530

C[C@H]1CCC[C@](Br)(C#N)[C@@H]1F, C8H11BrFN:

22
C[C@H]1CCC[C@](Br)(C#N)[C@@H]1F C8H11BrFN
H -1.1988 -0.6542 -1.9703
C 1.2113 0.7161 0.8039
F 0.1869 -0.8005 2.3131
C -0.8382 -0.0193 -1.1605
H 0.2282 1.3587 -2.4417
C -0.0688 -0.0152 1.2075
H 1.8785 2.0856 -0.7077
C -0.6089 -0.8808 0.0803
H -1.6326 0.7047 -0.9499
C 0.9569 1.5740 -0.4372
H -0.8050 0.7382 1.5003
H 1.1902 -0.0000 -1.8873
N 3.1299 -0.9943 0.3055
Br 1.7810 1.8704 2.2769
H -2.6552 -0.8578 0.7761
H -1.7075 -2.2169 1.3876
H 0.2242 2.3350 -0.1619
C 2.2941 -0.2371 0.5615
C 0.4258 0.7183 -1.5826
H -2.2651 -2.2092 -0.2876
H 0.1567 -1.6294 -0.1459
C -1.8836 -1.5860 0.5200

Harmonic vibrations (cm^-1): 90, 107, 129, 152, 173, 219, 232, 259, 290, 334, 382, 395, 424, 451, 483, 533, 626, 731, 816, 855, 872, 918, 923, 968, 999, 1055, 1080, 1098, 1125, 1139, 1171, 1192, 1230, 1261, 1312, 1317, 1339, 1361, 1374, 1385, 1393, 1413, 1418, 1489, 1495, 1503, 1506, 1512, 2288, 3015, 3033, 3039, 3045, 3053, 3057, 3085, 3099, 3111, 3119, 3140
Zero-point energy: 470 kJ/mol
Entropy at 298.15 K (vibrations below 60 cm^-1 counted as 60): 434.1 J/(mol K)
Rotational constants (GHz): 1.193, 0.588, 0.538